# Exchange of bromine for amino with N by substituent (computed, isolated molecules, 298.15 K, ±0.7 kcal/mol)

substituent     molecule                  product                       reaction enthalpy (kcal/mol)
dihydroxyboryl  Nc1ccc(C(Br)CB(O)O)cc1    Nc1ccc(C(N)CB(O)O)cc1 + Br    1.8
methoxy         COCC(Br)c1ccc(N)cc1       COCC(N)c1ccc(N)cc1 + Br       2.6
difluoromethyl  Nc1ccc(C(Br)CC(F)F)cc1    Nc1ccc(C(N)CC(F)F)cc1 + Br    4.6
hydroxy         Nc1ccc(C(Br)CO)cc1        Nc1ccc(C(N)CO)cc1 + Br        4.6
carboxymethyl   Nc1ccc(C(Br)CCC(=O)O)cc1  Nc1ccc(C(N)CCC(=O)O)cc1 + Br  4.9
H               CC(Br)c1ccc(N)cc1         CC(N)c1ccc(N)cc1 + Br         5.0
isopropyl       CC(C)CC(Br)c1ccc(N)cc1    CC(C)CC(N)c1ccc(N)cc1 + Br    5.6